Calculated geometry and vibrations of O=C(CCc1ccccc1)SCO, C10H12O2S (isolated molecules, Å, at the energy minimum):

Vibrational wavenumbers, cm⁻¹: 12, 31, 45, 87, 116, 140, 180, 239, 314, 334, 360, 408, 411, 495, 512, 560, 566, 585, 629, 696, 712, 725, 763, 780, 860, 903, 919, 944, 972, 988, 1006, 1010, 1019, 1050, 1078, 1097, 1111, 1172, 1195, 1200, 1214, 1218, 1237, 1331, 1335, 1357, 1368, 1378, 1428, 1472, 1481, 1487, 1495, 1534, 1633, 1655, 1710, 3047, 3059, 3060, 3100, 3116, 3144, 3165, 3178, 3188, 3196, 3208, 3776
Zero-point energy: 531.1 kJ/mol
Entropy at 298.15 K (vibrations below 60 cm^-1 counted as 60): 471.0 J/(mol K)
Rotational constants (GHz): 1.218, 0.420, 0.384

25
C10H12O2S
O 0.93 1.35 1.71
C -0.22 1.23 1.34
C -1.10 0.07 1.77
C -0.39 -1.26 1.54
C -0.11 -1.51 0.08
C -1.12 -1.98 -0.75
C -0.89 -2.17 -2.11
C 0.35 -1.87 -2.65
C 1.37 -1.39 -1.83
C 1.13 -1.21 -0.47
S -1.00 2.39 0.27
C 0.44 3.48 0.03
O 0.85 4.13 1.18
H -2.05 0.10 1.23
H -1.31 0.21 2.83
H -1.01 -2.06 1.95
H 0.55 -1.26 2.10
H -2.09 -2.22 -0.34
H -1.68 -2.54 -2.75
H 0.54 -2.01 -3.71
H 2.34 -1.16 -2.24
H 1.92 -0.84 0.17
H 1.22 2.86 -0.41
H 0.12 4.23 -0.70
H 1.23 3.44 1.75